Calculated reaction enthalpies from bond strengths (gas phase, 298.15 K, bond dissociation enthalpies in kJ/mol, ±2 kJ/mol)

CC(=O)c1ccc(N(C)C)s1 + Br -> CC(=O)Br + CN(C)c1cccs1
Broken: C-C in CC(=O)c1ccc(N(C)C)s1 446, Br-H in Br 365
Formed: C-Br in CC(=O)Br 290, C-H in CN(C)c1cccs1 492
ΔH = 811 - 782 = 29 kJ/mol

FC(F)(F)CC=CCBr + N -> NCBr + C=CCC(F)(F)F
Broken: C-C in FC(F)(F)CC=CCBr 425, N-H in N 449
Formed: C-N in NCBr 377, C-H in C=CCC(F)(F)F 467
ΔH = 874 - 844 = 30 kJ/mol

NCc1ccc2ccc(F)nc2c1 + O -> NCO + Fc1ccc2ccccc2n1
Broken: C-C in NCc1ccc2ccc(F)nc2c1 402, O-H in O 496
Formed: C-O in NCO 387, C-H in Fc1ccc2ccccc2n1 472
ΔH = 898 - 859 = 39 kJ/mol

CCCC(=O)OCOC + Cl -> CCCC(=O)OCCl + CO
Broken: C-O in CCCC(=O)OCOC 372, Cl-H in Cl 431
Formed: C-Cl in CCCC(=O)OCCl 345, O-H in CO 438
ΔH = 803 - 783 = 20 kJ/mol